Bond dissociation enthalpies of O=C(F)COC(F)(F)F, computed (isolated molecules, 298.15 K, machine-learned potential, ±2 kJ/mol):

| bond | radicals formed | bond dissociation enthalpy (kJ/mol) |
| --- | --- | --- |
| C-O | [CH2]C(=O)F + [O]C(F)(F)F | 369.8 |
| C-C | O=[C]F + [CH2]OC(F)(F)F | 380.2 |
| C-H | O=C(F)[CH]OC(F)(F)F + hydrogen atom ([H]) | 384.7 |
| C-O | [O]CC(=O)F + F[C](F)F | 432.7 |
| C-F | O=[C]COC(F)(F)F + fluorine atom ([F]) | 502.2 |
| C-F | O=C(F)CO[C](F)F + fluorine atom ([F]) | 533.9 |